Proton affinities (computed, isolated molecules, 298.15 K, ±0.5 kcal/mol)

Cc1ccc(N2C=CNC=C2)cc1:

| ion formed | atom | proton affinity (kcal/mol) |
| --- | --- | --- |
| Cc1ccc([NH+]2C=CNC=C2)cc1 | N | 226.3 |
| Cc1ccc(N2C=C[NH2+]C=C2)cc1 | N | 222.0 |

NCCC(CN)CC=O:

| ion formed | atom | proton affinity (kcal/mol) |
| --- | --- | --- |
| NCCC(C[NH3+])CC=O | N | 238.6 |
| NCC(CC=O)CC[NH3+] | N | 238.5 |

CC(C)c1cnn[nH]1:

| ion formed | atom | proton affinity (kcal/mol) |
| --- | --- | --- |
| CC(C)c1c[nH+]n[nH]1 | N | 221.0 |
| CC(C)c1cn[nH+][nH]1 | N | 209.5 |

COC(=O)c1cc(O)cc(OC)n1:

| ion formed | atom | proton affinity (kcal/mol) |
| --- | --- | --- |
| COC(=O)c1cc(O)cc(OC)[nH+]1 | N | 228.8 |
| COC(=[OH+])c1cc(O)cc(OC)n1 | O | 213.4 |
| COC(=O)c1cc(O)cc([OH+]C)n1 | O | 185.7 |
| COC(=O)c1cc([OH2+])cc(OC)n1 | O | 170.9 |